**Deprotonation enthalpies of Nc1ncccc1C=O (computed, isolated molecules, 298.15 K, from a machine-learned potential, ±0.5 kcal/mol)**

ion formed: atom, deprotonation enthalpy (kcal/mol)
[NH-]c1ncccc1C=O: N, 354.2